Effects of one substituent (computed, isolated molecules, 298.15 K, ±0.5 kcal/mol)

**Addition of methanol to the carbonyl group with CO**

substituent: molecule; product; reaction enthalpy (kcal/mol)
2-furyl: CP(C)CC(=O)Cc1ccco1; COC(O)(Cc1ccco1)CP(C)C; -9.4
H: CC(=O)CP(C)C; COC(C)(O)CP(C)C; -9.3
vinyl: C=CCC(=O)CP(C)C; C=CCC(O)(CP(C)C)OC; -8.9
4-chlorophenyl: CP(C)CC(=O)Cc1ccc(Cl)cc1; COC(O)(Cc1ccc(Cl)cc1)CP(C)C; -8.9
cyanomethyl: CP(C)CC(=O)CCC#N; COC(O)(CCC#N)CP(C)C; -8.5
hydroxy: CP(C)CC(=O)CO; COC(O)(CO)CP(C)C; -8.4

**Bond dissociation enthalpy**

substituent: molecule; product; bond dissociation enthalpy (kcal/mol)
bromo: CC(CO)CBr; C[C](CO)CBr + [H]; 93.6
methylsulfonyl: CC(CO)CS(C)(=O)=O; C[C](CO)CS(C)(=O)=O + [H]; 94.8
mercapto: CC(CO)CS; C[C](CO)CS + [H]; 95.1
tert-butyl: CC(CO)CC(C)(C)C; C[C](CO)CC(C)(C)C + [H]; 95.2
aminomethyl: CC(CO)CCN; C[C](CO)CCN + [H]; 95.3
benzyl: CC(CO)CCc1ccccc1; C[C](CO)CCc1ccccc1 + [H]; 95.6
hydroxymethyl: CC(CO)CCO; C[C](CO)CCO + [H]; 95.7
chloro: CC(CO)CCl; C[C](CO)CCl + [H]; 95.9
isopropyl: CC(C)CC(C)CO; C[C](CO)CC(C)C + [H]; 96.4
carbamoyl: CC(CO)CC(N)=O; C[C](CO)CC(N)=O + [H]; 96.5
nitro: CC(CO)C[N+](=O)[O-]; C[C](CO)C[N+](=O)[O-] + [H]; 96.5
acetyl: CC(=O)CC(C)CO; C[C](CO)CC(C)=O + [H]; 96.7
ethyl: CCCC(C)CO; CCC[C](C)CO + [H]; 96.9
formyl: CC(CO)CC=O; C[C](CO)CC=O + [H]; 96.9
methoxycarbonyl: COC(=O)CC(C)CO; COC(=O)C[C](C)CO + [H]; 97.0
trifluoromethyl: CC(CO)CC(F)(F)F; C[C](CO)CC(F)(F)F + [H]; 97.0
methylthio: CSCC(C)CO; CSC[C](C)CO + [H]; 97.0
phenyl: CC(CO)Cc1ccccc1; C[C](CO)Cc1ccccc1 + [H]; 97.0
cyclopropyl: CC(CO)CC1CC1; C[C](CO)CC1CC1 + [H]; 97.0
H: CC(C)CO; C[C](C)CO + [H]; 97.1
methyl: CCC(C)CO; CC[C](C)CO + [H]; 97.2
carboxy: CC(CO)CC(=O)O; C[C](CO)CC(=O)O + [H]; 97.2
acetoxy: CC(=O)OCC(C)CO; C[C](CO)COC(C)=O + [H]; 97.3
vinyl: C=CCC(C)CO; C=CC[C](C)CO + [H]; 97.4
fluoro: CC(CO)CF; C[C](CO)CF + [H]; 98.0
dimethylamino: CC(CO)CN(C)C; C[C](CO)CN(C)C + [H]; 98.0
hydroxy: CC(CO)CO; C[C](CO)CO + [H]; 98.5
acetamido: CC(=O)NCC(C)CO; C[C](CO)CNC(C)=O + [H]; 98.6
methoxy: COCC(C)CO; COC[C](C)CO + [H]; 98.6
ethynyl: C#CCC(C)CO; C#CC[C](C)CO + [H]; 98.6
amino: CC(CN)CO; C[C](CN)CO + [H]; 98.9
cyano: CC(CO)CC#N; C[C](CO)CC#N + [H]; 99.4

substituent: molecule; product; bond dissociation enthalpy (kcal/mol)
carbamoyl: CC(=O)Nc1cnccc1C(N)=O; CC(=O)Nc1cnc[c]c1C(N)=O + [H]; 110.0
tert-butyl: CC(=O)Nc1cnccc1C(C)(C)C; CC(=O)Nc1cnc[c]c1C(C)(C)C + [H]; 110.6
acetyl: CC(=O)Nc1cnccc1C(C)=O; CC(=O)Nc1cnc[c]c1C(C)=O + [H]; 111.3
methylthio: CSc1ccncc1NC(C)=O; CSc1[c]cncc1NC(C)=O + [H]; 111.9
isopropyl: CC(=O)Nc1cnccc1C(C)C; CC(=O)Nc1cnc[c]c1C(C)C + [H]; 112.4
ethyl: CCc1ccncc1NC(C)=O; CCc1[c]cncc1NC(C)=O + [H]; 112.5
dimethylamino: CC(=O)Nc1cnccc1N(C)C; CC(=O)Nc1cnc[c]c1N(C)C + [H]; 112.5
aminomethyl: CC(=O)Nc1cnccc1CN; CC(=O)Nc1cnc[c]c1CN + [H]; 112.6
benzyl: CC(=O)Nc1cnccc1Cc1ccccc1; CC(=O)Nc1cnc[c]c1Cc1ccccc1 + [H]; 112.7
methoxy: COc1ccncc1NC(C)=O; COc1[c]cncc1NC(C)=O + [H]; 112.8
cyclopropyl: CC(=O)Nc1cnccc1C1CC1; CC(=O)Nc1cnc[c]c1C1CC1 + [H]; 112.9
vinyl: C=Cc1ccncc1NC(C)=O; C=Cc1[c]cncc1NC(C)=O + [H]; 113.0
methyl: CC(=O)Nc1cnccc1C; CC(=O)Nc1cnc[c]c1C + [H]; 113.0
H: 3-acetamidopyridine (CC(=O)Nc1cccnc1); CC(=O)Nc1c[c]cnc1 + [H]; 113.0
mercapto: CC(=O)Nc1cnccc1S; CC(=O)Nc1cnc[c]c1S + [H]; 113.1
phenyl: CC(=O)Nc1cnccc1-c1ccccc1; CC(=O)Nc1cnc[c]c1-c1ccccc1 + [H]; 113.3
formyl: CC(=O)Nc1cnccc1C=O; CC(=O)Nc1cnc[c]c1C=O + [H]; 113.3
methoxycarbonyl: COC(=O)c1ccncc1NC(C)=O; COC(=O)c1[c]cncc1NC(C)=O + [H]; 113.4
amino: CC(=O)Nc1cnccc1N; CC(=O)Nc1cnc[c]c1N + [H]; 113.6
hydroxymethyl: CC(=O)Nc1cnccc1CO; CC(=O)Nc1cnc[c]c1CO + [H]; 113.6
carboxy: CC(=O)Nc1cnccc1C(=O)O; CC(=O)Nc1cnc[c]c1C(=O)O + [H]; 113.6
acetoxy: CC(=O)Nc1cnccc1OC(C)=O; CC(=O)Nc1cnc[c]c1OC(C)=O + [H]; 113.7
acetamido: CC(=O)Nc1ccncc1NC(C)=O; CC(=O)Nc1[c]cncc1NC(C)=O + [H]; 113.7
trifluoromethyl: CC(=O)Nc1cnccc1C(F)(F)F; CC(=O)Nc1cnc[c]c1C(F)(F)F + [H]; 113.8
bromo: CC(=O)Nc1cnccc1Br; CC(=O)Nc1cnc[c]c1Br + [H]; 113.8
ethynyl: C#Cc1ccncc1NC(C)=O; C#Cc1[c]cncc1NC(C)=O + [H]; 114.0
chloro: CC(=O)Nc1cnccc1Cl; CC(=O)Nc1cnc[c]c1Cl + [H]; 114.3
cyano: CC(=O)Nc1cnccc1C#N; CC(=O)Nc1cnc[c]c1C#N + [H]; 114.5
methylsulfonyl: CC(=O)Nc1cnccc1S(C)(=O)=O; CC(=O)Nc1cnc[c]c1S(C)(=O)=O + [H]; 114.7
nitro: CC(=O)Nc1cnccc1[N+](=O)[O-]; CC(=O)Nc1cnc[c]c1[N+](=O)[O-] + [H]; 115.0
fluoro: CC(=O)Nc1cnccc1F; CC(=O)Nc1cnc[c]c1F + [H]; 115.3
hydroxy: CC(=O)Nc1cnccc1O; CC(=O)Nc1cnc[c]c1O + [H]; 115.3